Calculated proton affinities (isolated molecules, 298.15 K, from a machine-learned potential, ±2 kJ/mol)

C=CC(O)C(O)C=O

ion formed: atom; proton affinity (kJ/mol)
C=CC([OH2+])C(O)C=O: O; 816
C=CC(O)C(O)C=[OH+]: O; 815
C=CC(O)C([OH2+])C=O: O; 804

CC(=O)NC(O)C(O)C=O

CC(=[OH+])NC(O)C(O)C=O: O; 887